Bond dissociation enthalpies (calculated, isolated molecules, 298.15 K, some bonds left out, ±1.9 kJ/mol):

CN(C)c1nn[nH]n1

bond	radicals formed	bond dissociation enthalpy (kJ/mol)
C-N	methyl radical, [CH3] + C[N]c1nn[nH]n1	323.9
C-N	C[N]C + [c]1nn[nH]n1	455.9
C-H	[CH2]N(C)c1nn[nH]n1 + hydrogen atom, [H]	387.9
N-H	CN(C)C1=N[N]N=N1 + hydrogen atom, [H]	375.4

CCC1CSCS1

bond	radicals formed	bond dissociation enthalpy (kJ/mol)
C-C	methyl radical, [CH3] + [CH2]C1CSCS1	370.9
C-C	ethyl radical, [CH2]C + [CH]1CSCS1	338.9
C-H	[CH2]CC1CSCS1 + hydrogen atom, [H]	424.4
C-H	C[CH]C1CSCS1 + hydrogen atom, [H]	406.6
C-H	CC[C]1CSCS1 + hydrogen atom, [H]	383.2
C-H	CCC1[CH]SCS1 + hydrogen atom, [H]	382.8
C-H	CCC1CS[CH]S1 + hydrogen atom, [H]	361.6

C#Cc1ccc(F)s1

bond	radicals formed	bond dissociation enthalpy (kJ/mol)
C-C	[C]#C + Fc1cc[c]s1	604.2
C-F	C#Cc1cc[c]s1 + fluorine atom, [F]	517.5
C-H	[C]#Cc1ccc(F)s1 + hydrogen atom, [H]	525.6
C-H	C#Cc1[c]cc(F)s1 + hydrogen atom, [H]	487.5
C-H	C#Cc1c[c]c(F)s1 + hydrogen atom, [H]	494.0

CCNCC(=O)OC

bond	radicals formed	bond dissociation enthalpy (kJ/mol)
C-C	methyl radical, [CH3] + [CH2]NCC(=O)OC	346.8
C-N	ethyl radical, [CH2]C + COC(=O)C[NH]	346.7
C-N	CC[NH] + [CH2]C(=O)OC	330.8
C-C	[CH2]NCC + CO[C]=O	360.7
C-O	CCNC[C]=O + methoxy radical, C[O]	416.6
C-H	[CH2]CNCC(=O)OC + hydrogen atom, [H]	426.1
C-H	C[CH]NCC(=O)OC + hydrogen atom, [H]	385.8
N-H	CC[N]CC(=O)OC + hydrogen atom, [H]	407.6
C-H	CCN[CH]C(=O)OC + hydrogen atom, [H]	333.3
C-H	[CH2]OC(=O)CNCC + hydrogen atom, [H]	416.4

C=CCC(O)CO

bond	radicals formed	bond dissociation enthalpy (kJ/mol)
C-C	vinyl radical, [CH]=C + [CH2]C(O)CO	426.0
C-C	allyl radical, [CH2]C=C + O[CH]CO	304.3
C-O	C=CC[CH]CO + hydroxyl radical, [OH]	412.4
C-C	C=CC[CH]O + [CH2]O	356.4
C-O	[CH2]C(O)CC=C + hydroxyl radical, [OH]	404.1
C-H	[CH]=CCC(O)CO + hydrogen atom, [H]	465.8
C-H	C=[C]CC(O)CO + hydrogen atom, [H]	451.1
C-H	C=C[CH]C(O)CO + hydrogen atom, [H]	366.8
C-H	C=CC[C](O)CO + hydrogen atom, [H]	397.0
O-H	C=CCC([O])CO + hydrogen atom, [H]	452.5
C-H	C=CCC(O)[CH]O + hydrogen atom, [H]	399.1
O-H	C=CCC(O)C[O] + hydrogen atom, [H]	444.5

CC(=O)ON1CCN=N1

bond	radicals formed	bond dissociation enthalpy (kJ/mol)
C-C	methyl radical, [CH3] + O=[C]ON1CCN=N1	393.1
C-O	acetyl radical, C[C]=O + [O]N1CCN=N1	269.7
N-O	CC([O])=O + C1CN=N[N]1	193.6
C-H	[CH2]C(=O)ON1CCN=N1 + hydrogen atom, [H]	412.2
C-H	CC(=O)ON1[CH]CN=N1 + hydrogen atom, [H]	398.8
C-H	CC(=O)ON1C[CH]N=N1 + hydrogen atom, [H]	354.7

C=CCC(C)(C)C#N

bond	radicals formed	bond dissociation enthalpy (kJ/mol)
C-C	vinyl radical, [CH]=C + [CH2]C(C)(C)C#N	428.6
C-C	allyl radical, [CH2]C=C + C[C](C)C#N	272.8
C-C	C=CC[C](C)C#N + methyl radical, [CH3]	337.9
C-C	C=CC[C](C)C + [C]#N	496.7
C-H	[CH]=CCC(C)(C)C#N + hydrogen atom, [H]	465.0
C-H	C=[C]CC(C)(C)C#N + hydrogen atom, [H]	454.9
C-H	C=C[CH]C(C)(C)C#N + hydrogen atom, [H]	370.1
C-H	[CH2]C(C)(C#N)CC=C + hydrogen atom, [H]	433.6

CNc1nnc[nH]1

bond	radicals formed	bond dissociation enthalpy (kJ/mol)
C-N	methyl radical, [CH3] + [NH]c1nnc[nH]1	290.6
C-N	C[NH] + [c]1nnc[nH]1	453.6
C-H	[CH2]Nc1nnc[nH]1 + hydrogen atom, [H]	389.7
N-H	C[N]c1nnc[nH]1 + hydrogen atom, [H]	358.4
C-H	CNc1nn[c][nH]1 + hydrogen atom, [H]	492.3
N-H	CNC1=NN=C[N]1 + hydrogen atom, [H]	345.7